# Enthalpies of homolysis (computed, gas phase, 298.15 K, ±0.5 kcal/mol)

## CSc1nc2ccc(Cl)cc2[nH]1

| bond | radicals formed | enthalpy of homolysis (kcal/mol) |
| --- | --- | --- |
| C-H | CSc1nc2ccc(Cl)[c]c2[nH]1 + [H] (hydrogen atom) | 115.3 |
| C-H | CSc1nc2c[c]c(Cl)cc2[nH]1 + [H] (hydrogen atom) | 114.8 |
| C-H | CSc1nc2[c]cc(Cl)cc2[nH]1 + [H] (hydrogen atom) | 114.7 |
| C-Cl | CSc1nc2cc[c]cc2[nH]1 + [Cl] (chlorine atom) | 97.1 |
| C-H | [CH2]Sc1nc2ccc(Cl)cc2[nH]1 + [H] (hydrogen atom) | 96.1 |
| N-H | CSC1=Nc2ccc(Cl)cc2[N]1 + [H] (hydrogen atom) | 93.1 |
| C-S | C[S] + Clc1ccc2n[c][nH]c2c1 | 92.5 |
| C-S | [CH3] (methyl radical) + [S]c1nc2ccc(Cl)cc2[nH]1 | 67.8 |

## O=[N+]([O-])c1ccc(C2=NCCO2)cc1

| bond | radicals formed | enthalpy of homolysis (kcal/mol) |
| --- | --- | --- |
| C-C | O=[N+]([O-])c1cc[c]cc1 + [C]1=NCCO1 | 123.3 |
| C-H | O=[N+]([O-])c1[c]cc(C2=NCCO2)cc1 + [H] (hydrogen atom) | 115.8 |
| C-H | O=[N+]([O-])c1c[c]c(C2=NCCO2)cc1 + [H] (hydrogen atom) | 114.8 |
| C-H | O=[N+]([O-])c1ccc(C2=NC[CH]O2)cc1 + [H] (hydrogen atom) | 95.5 |
| C-H | O=[N+]([O-])c1ccc(C2=N[CH]CO2)cc1 + [H] (hydrogen atom) | 82.7 |
| C-N | O=[N+][O-] + [c]1ccc(C2=NCCO2)cc1 | 73.3 |

## C=CC1CCCCC1C(=O)O

| bond | radicals formed | enthalpy of homolysis (kcal/mol) |
| --- | --- | --- |
| C-H | [CH]=CC1CCCCC1C(=O)O + [H] (hydrogen atom) | 111.1 |
| C-O | C=CC1CCCCC1[C]=O + [OH] (hydroxyl radical) | 109.4 |
| O-H | C=CC1CCCCC1C([O])=O + [H] (hydrogen atom) | 109.2 |
| C-H | C=[C]C1CCCCC1C(=O)O + [H] (hydrogen atom) | 108.3 |
| C-C | [CH]=C (vinyl radical) + O=C(O)C1[CH]CCCC1 | 100.5 |
| C-H | C=CC1CCC[CH]C1C(=O)O + [H] (hydrogen atom) | 100.0 |
| C-H | C=CC1[CH]CCCC1C(=O)O + [H] (hydrogen atom) | 99.4 |
| C-H | C=CC1C[CH]CCC1C(=O)O + [H] (hydrogen atom) | 99.2 |
| C-H | C=CC1CC[CH]CC1C(=O)O + [H] (hydrogen atom) | 99.2 |
| C-H | C=CC1CCCC[C]1C(=O)O + [H] (hydrogen atom) | 92.5 |
| C-C | C=CC1[CH]CCCC1 + O=[C]O | 92.3 |
| C-H | C=C[C]1CCCCC1C(=O)O + [H] (hydrogen atom) | 85.4 |

## NCNC(=O)C(N)CO

| bond | radicals formed | enthalpy of homolysis (kcal/mol) |
| --- | --- | --- |
| N-H | NC[N]C(=O)C(N)CO + [H] (hydrogen atom) | 110.6 |
| O-H | NCNC(=O)C(N)C[O] + [H] (hydrogen atom) | 107.1 |
| N-H | [NH]CNC(=O)C(N)CO + [H] (hydrogen atom) | 102.2 |
| N-H | [NH]C(CO)C(=O)NCN + [H] (hydrogen atom) | 102.0 |
| C-N | [NH]CN + NC([C]=O)CO | 99.9 |
| C-O | [CH2]C(N)C(=O)NCN + [OH] (hydroxyl radical) | 97.5 |
| C-H | NCNC(=O)C(N)[CH]O + [H] (hydrogen atom) | 96.3 |
| C-N | [CH2]N + [NH]C(=O)C(N)CO | 95.5 |
| C-H | N[CH]NC(=O)C(N)CO + [H] (hydrogen atom) | 90.8 |
| C-H | NCNC(=O)[C](N)CO + [H] (hydrogen atom) | 87.4 |
| C-C | NCN[C]=O + N[CH]CO | 84.8 |
| C-N | NCNC(=O)[CH]CO + [NH2] (amino radical) | 84.7 |
| C-N | [NH2] (amino radical) + [CH2]NC(=O)C(N)CO | 82.2 |
| C-C | N[CH]C(=O)NCN + [CH2]O | 77.5 |

## OCc1cc2cccc(-c3ccccc3)c2[nH]1

| bond | radicals formed | enthalpy of homolysis (kcal/mol) |
| --- | --- | --- |
| C-H | OCc1[c]c2cccc(-c3ccccc3)c2[nH]1 + [H] (hydrogen atom) | 119.8 |
| C-C | OCc1cc2ccc[c]c2[nH]1 + [c]1ccccc1 (phenyl radical) | 119.6 |
| C-H | OCc1cc2[c]ccc(-c3ccccc3)c2[nH]1 + [H] (hydrogen atom) | 113.3 |
| C-H | OCc1cc2cc[c]c(-c3ccccc3)c2[nH]1 + [H] (hydrogen atom) | 113.2 |
| C-H | OCc1cc2c[c]cc(-c3ccccc3)c2[nH]1 + [H] (hydrogen atom) | 113.0 |
| C-H | OCc1cc2cccc(-c3cc[c]cc3)c2[nH]1 + [H] (hydrogen atom) | 112.9 |
| C-H | OCc1cc2cccc(-c3c[c]ccc3)c2[nH]1 + [H] (hydrogen atom) | 112.5 |
| C-H | OCc1cc2cccc(-c3[c]cccc3)c2[nH]1 + [H] (hydrogen atom) | 111.5 |
| C-C | [CH2]O + [c]1cc2cccc(-c3ccccc3)c2[nH]1 | 107.7 |
| O-H | [O]Cc1cc2cccc(-c3ccccc3)c2[nH]1 + [H] (hydrogen atom) | 105.3 |
| N-H | OCC1=Cc2cccc(-c3ccccc3)c2[N]1 + [H] (hydrogen atom) | 92.9 |
| C-H | O[CH]c1cc2cccc(-c3ccccc3)c2[nH]1 + [H] (hydrogen atom) | 82.6 |
| C-O | [OH] (hydroxyl radical) + [CH2]c1cc2cccc(-c3ccccc3)c2[nH]1 | 79.1 |

## CCC1OC1C(F)F

| bond | radicals formed | enthalpy of homolysis (kcal/mol) |
| --- | --- | --- |
| C-F | CCC1OC1[CH]F + [F] (fluorine atom) | 118.2 |
| C-H | CCC1O[C]1C(F)F + [H] (hydrogen atom) | 104.6 |
| C-H | CC[C]1OC1C(F)F + [H] (hydrogen atom) | 102.8 |
| C-H | [CH2]CC1OC1C(F)F + [H] (hydrogen atom) | 101.9 |
| C-H | CCC1OC1[C](F)F + [H] (hydrogen atom) | 101.1 |
| C-C | CCC1[CH]O1 + F[CH]F | 98.8 |
| C-H | C[CH]C1OC1C(F)F + [H] (hydrogen atom) | 97.3 |
| C-C | [CH2]C (ethyl radical) + FC(F)C1[CH]O1 | 96.7 |
| C-C | [CH3] (methyl radical) + [CH2]C1OC1C(F)F | 88.2 |

## OC1C=C(c2cccs2)C1

| bond | radicals formed | enthalpy of homolysis (kcal/mol) |
| --- | --- | --- |
| C-C | OC1C=[C]C1 + [c]1cccs1 | 126.1 |
| C-H | OC1C=C(c2cc[c]s2)C1 + [H] (hydrogen atom) | 117.5 |
| C-H | OC1C=C(c2[c]ccs2)C1 + [H] (hydrogen atom) | 115.9 |
| C-H | OC1C=C(c2c[c]cs2)C1 + [H] (hydrogen atom) | 115.6 |
| C-H | OC1[C]=C(c2cccs2)C1 + [H] (hydrogen atom) | 112.2 |
| O-H | [O]C1C=C(c2cccs2)C1 + [H] (hydrogen atom) | 104.9 |
| C-H | OC1[CH]C(c2cccs2)=C1 + [H] (hydrogen atom) | 92.4 |
| C-O | [OH] (hydroxyl radical) + [CH]1C=C(c2cccs2)C1 | 81.7 |
| C-H | O[C]1C=C(c2cccs2)C1 + [H] (hydrogen atom) | 81.1 |

## N#CC1CCC(O)C1

| bond | radicals formed | enthalpy of homolysis (kcal/mol) |
| --- | --- | --- |
| C-C | [C]#N + OC1C[CH]CC1 | 118.2 |
| O-H | N#CC1CCC([O])C1 + [H] (hydrogen atom) | 105.6 |
| C-H | N#CC1[CH]C(O)CC1 + [H] (hydrogen atom) | 99.4 |
| C-H | N#CC1[CH]CC(O)C1 + [H] (hydrogen atom) | 98.0 |
| C-H | N#CC1C[CH]C(O)C1 + [H] (hydrogen atom) | 97.6 |
| C-H | N#CC1CC[C](O)C1 + [H] (hydrogen atom) | 94.9 |
| C-O | N#CC1C[CH]CC1 + [OH] (hydroxyl radical) | 93.4 |
| C-H | N#C[C]1CCC(O)C1 + [H] (hydrogen atom) | 88.5 |